Bond strengths of CNc1cccc(SC)c1OC(=O)C1CCCC(N(C)C)C1C (computed, isolated molecules, 298.15 K, from a machine-learned potential, ±3 kJ/mol)

bond: radicals formed; bond dissociation enthalpy (kJ/mol)
- C-N: methyl radical ([CH3]) + CSc1cccc([NH])c1OC(=O)C1CCCC(N(C)C)C1C; 307.9
- C-N: C[NH] + CSc1ccc[c]c1OC(=O)C1CCCC(N(C)C)C1C; 435.1
- C-S: CNc1ccc[c]c1OC(=O)C1CCCC(N(C)C)C1C + C[S]; 371.0
- C-S: CNc1cccc([S])c1OC(=O)C1CCCC(N(C)C)C1C + methyl radical ([CH3]); 279.8
- C-O: CNc1[c]c(SC)ccc1 + CC1C(C([O])=O)CCCC1N(C)C; 414.5
- C-O: CNc1cccc(SC)c1[O] + CC1C([C]=O)CCCC1N(C)C; 269.5
- C-C: CNc1cccc(SC)c1O[C]=O + CC1[CH]CCCC1N(C)C; 389.0
- C-N: CNc1cccc(SC)c1OC(=O)C1CCC[CH]C1C + C[N]C; 323.3
- C-N: C[N]C1CCCC(C(=O)Oc2c(NC)cccc2SC)C1C + methyl radical ([CH3]); 321.0
- C-C: CNc1cccc(SC)c1OC(=O)C1[CH]C(N(C)C)CCC1 + methyl radical ([CH3]); 374.0
- C-H: [CH2]Nc1cccc(SC)c1OC(=O)C1CCCC(N(C)C)C1C + hydrogen atom ([H]); 386.1
- N-H: C[N]c1cccc(SC)c1OC(=O)C1CCCC(N(C)C)C1C + hydrogen atom ([H]); 381.1
- C-H: CNc1[c]ccc(SC)c1OC(=O)C1CCCC(N(C)C)C1C + hydrogen atom ([H]); 476.5
- C-H: CNc1c[c]cc(SC)c1OC(=O)C1CCCC(N(C)C)C1C + hydrogen atom ([H]); 474.1
- C-H: CNc1cc[c]c(SC)c1OC(=O)C1CCCC(N(C)C)C1C + hydrogen atom ([H]); 480.4
- C-H: [CH2]Sc1cccc(NC)c1OC(=O)C1CCCC(N(C)C)C1C + hydrogen atom ([H]); 392.5
- C-H: CNc1cccc(SC)c1OC(=O)[C]1CCCC(N(C)C)C1C + hydrogen atom ([H]); 389.8
- C-H: CNc1cccc(SC)c1OC(=O)C1[CH]CCC(N(C)C)C1C + hydrogen atom ([H]); 417.7
- C-H: CNc1cccc(SC)c1OC(=O)C1C[CH]CC(N(C)C)C1C + hydrogen atom ([H]); 415.2
- C-H: CNc1cccc(SC)c1OC(=O)C1CC[CH]C(N(C)C)C1C + hydrogen atom ([H]); 416.0
- C-H: CNc1cccc(SC)c1OC(=O)C1CCC[C](N(C)C)C1C + hydrogen atom ([H]); 391.3
- C-H: [CH2]N(C)C1CCCC(C(=O)Oc2c(NC)cccc2SC)C1C + hydrogen atom ([H]); 382.6
- C-H: CNc1cccc(SC)c1OC(=O)C1CCCC(N(C)C)[C]1C + hydrogen atom ([H]); 405.5
- C-H: [CH2]C1C(C(=O)Oc2c(NC)cccc2SC)CCCC1N(C)C + hydrogen atom ([H]); 426.4